Bonds broken and formed, computed (isolated molecules, 298.15 K, bond dissociation enthalpies in kcal/mol, machine-learned potential, ±0.6 kcal/mol)

ClC1CCN(Cc2ccccc2)C1 + ammonia, N → NN1CCC(Cl)C1 + toluene, Cc1ccccc1: ΔH 24.1 kcal/mol
  broken: N-C in ClC1CCN(Cc2ccccc2)C1 66.1, N-H in ammonia, N 107.2
  formed: N-N in NN1CCC(Cl)C1 59.7, C-H in toluene, Cc1ccccc1 89.5